# Geometry and vibrations, computed (gas phase, Å, at the energy minimum)

## COB(O)O, CH5BO3

Harmonic vibrations (cm^-1): 68, 156, 235, 411, 488, 520, 549, 683, 832, 1004, 1031, 1133, 1195, 1224, 1437, 1442, 1512, 1513, 1531, 3048, 3123, 3150, 3889, 3890
Zero-point energy: 2.112 eV
Entropy at 298.15 K (vibrations below 60 cm^-1 counted as 60): 320.9 J/(mol K)
Rotational constants (GHz): 9.487, 4.085, 2.907

10
COB(O)O CH5BO3
C 1.1031 -0.8028 0.7105
O 0.6676 -0.1313 -0.4643
B -0.5590 0.4520 -0.4769
O -0.9919 1.1014 -1.5992
O -1.3621 0.3957 0.6255
H 1.1368 -0.1195 1.5569
H 0.4372 -1.6287 0.9534
H 2.0994 -1.1855 0.5127
H -0.3388 1.0683 -2.2987
H -2.1921 0.8505 0.4802

## COCCOB(O)O, C3H9BO4

Harmonic vibrations (cm^-1): 60, 74, 122, 151, 222, 231, 299, 344, 430, 514, 530, 563, 678, 710, 792, 873, 949, 1040, 1062, 1125, 1139, 1173, 1185, 1194, 1243, 1273, 1336, 1385, 1433, 1443, 1466, 1483, 1501, 1507, 1513, 1523, 2999, 3011, 3033, 3052, 3074, 3102, 3150, 3708, 3893
Zero-point energy: 3.818 eV
Entropy at 298.15 K (vibrations below 60 cm^-1 counted as 60): 393.0 J/(mol K)
Rotational constants (GHz): 3.684, 1.218, 1.002

17
COCCOB(O)O C3H9BO4
C -0.2939 -2.3533 0.6189
O -0.5467 -1.0111 0.2577
C -0.0985 -0.7115 -1.0522
C -0.2850 0.7633 -1.3107
O 0.6902 1.5706 -0.6857
B 0.5811 1.9698 0.6216
O -0.2612 1.4116 1.5375
O 1.3900 3.0059 0.9861
H 0.7751 -2.5736 0.5709
H -0.6454 -2.4868 1.6370
H -0.8294 -3.0382 -0.0432
H -0.6808 -1.2884 -1.7794
H 0.9583 -0.9761 -1.1580
H -1.2921 1.0542 -1.0003
H -0.1953 0.9401 -2.3816
H -0.5757 0.5417 1.2578
H 1.3093 3.1818 1.9238

## N#Cc1ccc(COB(O)O)cc1, C8H8BNO3

Harmonic vibrations (cm^-1): 8, 38, 57, 95, 140, 198, 214, 297, 347, 406, 408, 424, 484, 492, 540, 548, 549, 586, 655, 678, 704, 757, 820, 842, 855, 871, 976, 991, 1003, 1014, 1034, 1042, 1120, 1130, 1198, 1219, 1245, 1283, 1322, 1349, 1392, 1444, 1446, 1472, 1523, 1549, 1616, 1662, 2282, 3066, 3119, 3188, 3194, 3210, 3212, 3885, 3888
Zero-point energy: 4.283 eV
Entropy at 298.15 K (vibrations below 60 cm^-1 counted as 60): 454.4 J/(mol K)
Rotational constants (GHz): 1.930, 0.366, 0.357

21
N#Cc1ccc(COB(O)O)cc1 C8H8BNO3
N 1.6910 3.9004 -2.9670
C 1.4544 3.0370 -2.2321
C 1.1619 1.9684 -1.3208
C 1.3025 0.6443 -1.7343
C 1.0170 -0.3845 -0.8462
C 0.6027 -0.1051 0.4527
C 0.2836 -1.2155 1.4141
O -1.1075 -1.2398 1.7268
B -1.9710 -1.8796 0.8874
O -3.3092 -1.8640 1.1519
O -1.5015 -2.5457 -0.2078
C 0.4648 1.2239 0.8563
C 0.7380 2.2599 -0.0213
H 1.6258 0.4295 -2.7422
H 1.1060 -1.4134 -1.1658
H 0.8025 -1.0575 2.3579
H 0.5938 -2.1732 0.9985
H -3.5119 -1.3637 1.9430
H -2.2128 -2.9543 -0.7023
H 0.1362 1.4434 1.8631
H 0.6339 3.2895 0.2883